Calculated deprotonation enthalpies of C#Cc1ccc([N+](=O)[O-])nc1 (gas phase, 298.15 K, from a machine-learned potential, ±0.5 kcal/mol)

| ion formed | atom | deprotonation enthalpy (kcal/mol) |
| --- | --- | --- |
| [C-]#Cc1ccc([N+](=O)[O-])nc1 | C | 354.4 |